Calculated enthalpies of homolysis (isolated molecules, 298.15 K, machine-learned potential, ±1.9 kJ/mol)

CP(C)c1csc(N)c1

bond: radicals formed | enthalpy of homolysis (kJ/mol)
C-P: methyl radical, [CH3] + C[P]c1csc(N)c1 | 294
C-P: C[P]C + Nc1c[c]cs1 | 373
C-N: CP(C)c1c[c]sc1 + amino radical, [NH2] | 436
C-H: [CH2]P(C)c1csc(N)c1 + hydrogen atom, [H] | 407
C-H: CP(C)c1[c]sc(N)c1 + hydrogen atom, [H] | 491
N-H: CP(C)c1csc([NH])c1 + hydrogen atom, [H] | 342
C-H: CP(C)c1[c]c(N)sc1 + hydrogen atom, [H] | 483

CSC1C=C(F)C1

C-S: methyl radical, [CH3] + FC1=CC([S])C1 | 310
C-S: C[S] + FC1=C[CH]C1 | 284
C-F: CSC1C=[C]C1 + fluorine atom, [F] | 533
C-H: [CH2]SC1C=C(F)C1 + hydrogen atom, [H] | 392
C-H: CS[C]1C=C(F)C1 + hydrogen atom, [H] | 376
C-H: CSC1[C]=C(F)C1 + hydrogen atom, [H] | 485
C-H: CSC1[CH]C(F)=C1 + hydrogen atom, [H] | 383

CC(C)(C)c1nnsn1

C-C: methyl radical, [CH3] + C[C](C)c1nnsn1 | 318
C-C: tert-butyl radical, C[C](C)C + [c]1nnsn1 | 448
C-H: [CH2]C(C)(C)c1nnsn1 + hydrogen atom, [H] | 431

CC(=O)C1CS1

C-C: methyl radical, [CH3] + O=[C]C1CS1 | 359
C-C: acetyl radical, C[C]=O + [CH]1CS1 | 358
C-H: [CH2]C(=O)C1CS1 + hydrogen atom, [H] | 401
C-H: CC(=O)[C]1CS1 + hydrogen atom, [H] | 397
C-H: CC(=O)C1[CH]S1 + hydrogen atom, [H] | 422

Cc1cscc1C(C)C

C-C: methyl radical, [CH3] + CC(C)c1[c]csc1 | 438
C-C: Cc1[c]csc1 + isopropyl radical, C[CH]C | 429
C-C: C[CH]c1cscc1C + methyl radical, [CH3] | 316
C-H: [CH2]c1cscc1C(C)C + hydrogen atom, [H] | 372
C-H: Cc1[c]scc1C(C)C + hydrogen atom, [H] | 492
C-H: Cc1cs[c]c1C(C)C + hydrogen atom, [H] | 490
C-H: C[C](C)c1cscc1C + hydrogen atom, [H] | 371
C-H: [CH2]C(C)c1cscc1C + hydrogen atom, [H] | 422

O=CCC(=O)B(O)O

C-C: formyl radical, [CH]=O + [CH2]C(=O)B(O)O | 310
C-C: [CH2]C=O + O=[C]B(O)O | 299
C-B: O=[C]CC=O + O[B]O | 389
B-O: O=CCC(=O)[B]O + hydroxyl radical, [OH] | 624
C-H: O=[C]CC(=O)B(O)O + hydrogen atom, [H] | 373
C-H: O=C[CH]C(=O)B(O)O + hydrogen atom, [H] | 372
O-H: [O]B(O)C(=O)CC=O + hydrogen atom, [H] | 460

N=C(N)CC1CC1

C-N: N=[C]CC1CC1 + amino radical, [NH2] | 423
C-C: N=[C]N + [CH2]C1CC1 | 366
C-C: [CH2]C(=N)N + [CH]1CC1 | 386
N-H: [N]=C(N)CC1CC1 + hydrogen atom, [H] | 401
N-H: [NH]C(=N)CC1CC1 + hydrogen atom, [H] | 421
C-H: N=C(N)[CH]C1CC1 + hydrogen atom, [H] | 379
C-H: N=C(N)C[C]1CC1 + hydrogen atom, [H] | 446
C-H: N=C(N)CC1[CH]C1 + hydrogen atom, [H] | 456

O=[N+]([O-])CC=CCl

C-C: [CH2][N+](=O)[O-] + [CH]=CCl | 421
C-Cl: [CH]=CC[N+](=O)[O-] + chlorine atom, [Cl] | 397
C-H: O=[N+]([O-])[CH]C=CCl + hydrogen atom, [H] | 346
C-H: O=[N+]([O-])C[C]=CCl + hydrogen atom, [H] | 467
C-H: O=[N+]([O-])CC=[C]Cl + hydrogen atom, [H] | 458
C-N: O=[N+][O-] + [CH2]C=CCl | 182